Relaxed molecules, calculated positions (Å). Atoms in the order of the SMILES, hydrogens last

atom x y z
C1 -0.38 -2.50 1.03
C2 -0.34 -1.81 -0.11
C3 -1.18 -0.60 -0.37
C4 -0.35 0.65 -0.67
O5 0.36 0.40 -1.87
C6 0.58 0.94 0.49
N7 1.19 2.30 0.38
O8 1.49 2.70 -0.74
O9 1.37 2.93 1.41
H10 -1.03 -2.21 1.84
H11 0.24 -3.37 1.18
H12 0.32 -2.12 -0.91
H13 -1.83 -0.40 0.48
H14 -1.82 -0.77 -1.25
H15 -1.03 1.50 -0.80
H16 0.90 1.18 -2.03
H17 1.41 0.24 0.50
H18 0.07 0.93 1.45

Bonds of each atom but hydrogen, with their lengths:
C1: C2 1.33, H10 1.08, H11 1.08
C2: C1 1.33, C3 1.50, H12 1.08
C3: C2 1.50, C4 1.53, H13 1.09, H14 1.10
C4: C3 1.53, O5 1.42, C6 1.51, H15 1.10
O5: C4 1.42, H16 0.96
C6: C4 1.51, N7 1.49, H17 1.09, H18 1.09
N7: C6 1.49, O8 1.23, O9 1.22
O8: N7 1.23
O9: N7 1.22

Double bonds: C1=C2, N7=O8

SMILES: C=CC[C@H](O)C[N+](=O)[O-]

atom x y z
N1 2.12 0.11 0.56
C2 1.18 -0.43 -0.43
C3 -0.05 0.46 -0.59
C4 -0.63 0.89 0.76
N5 -0.92 -0.28 1.59
C6 -1.09 -0.23 -1.45
O7 -1.55 -1.45 -0.91
H8 2.91 -0.51 0.67
H9 2.50 0.99 0.24
H10 0.87 -1.41 -0.09
H11 1.63 -0.56 -1.42
H12 0.25 1.38 -1.11
H13 -1.56 1.42 0.58
H14 0.06 1.58 1.26
H15 -0.05 -0.65 1.95
H16 -1.47 -0.01 2.40
H17 -0.67 -0.45 -2.44
H18 -1.93 0.46 -1.61
H19 -1.59 -1.32 0.05

Bonds of each atom but hydrogen, with their lengths:
N1: C2 1.47, H8 1.01, H9 1.01
C2: N1 1.47, C3 1.53, H10 1.08, H11 1.10
C3: C2 1.53, C4 1.53, C6 1.52, H12 1.10
C4: C3 1.53, N5 1.46, H13 1.09, H14 1.10
N5: C4 1.46, H15 1.01, H16 1.02
C6: C3 1.52, O7 1.41, H17 1.10, H18 1.10
O7: C6 1.41, H19 0.97

SMILES: NCC(CN)CO

atom x y z
C1 -1.18 0.29 3.48
C2 -0.95 0.79 2.26
C3 -0.11 0.13 1.28
C4 0.13 0.62 0.06
C5 1.06 -0.03 -0.93
C6 2.44 0.61 -0.84
O7 3.23 0.32 0.02
O8 0.65 0.18 -2.27
C9 -0.42 -0.55 -2.71
C10 -1.16 -1.41 -2.02
H11 -1.81 0.81 4.19
H12 -0.74 -0.65 3.79
H13 -1.39 1.73 1.97
H14 0.34 -0.82 1.57
H15 -0.31 1.57 -0.26
H16 1.17 -1.09 -0.71
H17 2.65 1.36 -1.62
H18 -0.61 -0.33 -3.75
H19 -1.97 -1.91 -2.53
H20 -1.01 -1.63 -0.97

Bonds of each atom but hydrogen, with their lengths:
C1: C2 1.34, H11 1.08, H12 1.08
C2: C1 1.34, C3 1.45, H13 1.08
C3: C2 1.45, C4 1.34, H14 1.09
C4: C3 1.34, C5 1.51, H15 1.09
C5: C4 1.51, C6 1.52, O8 1.42, H16 1.09
C6: C5 1.52, O7 1.20, H17 1.10
O7: C6 1.20
O8: C5 1.42, C9 1.37
C9: O8 1.37, C10 1.33, H18 1.08
C10: C9 1.33, H19 1.08, H20 1.08

Double bonds: C1=C2, C3=C4, C6=O7, C9=C10

SMILES: C=C/C=C/[C@H](C=O)OC=C

atom x y z
F1 1.16 -2.94 3.53
C2 0.97 -2.05 2.54
C3 1.78 -2.10 1.43
C4 1.57 -1.18 0.41
C5 0.57 -0.21 0.50
C6 0.36 0.79 -0.56
C7 1.43 1.31 -1.20
S8 1.43 2.51 -2.47
C9 -1.02 1.26 -0.86
C10 -2.16 0.27 -0.88
C11 -1.67 0.86 -2.17
C12 -0.24 -0.21 1.64
C13 -0.05 -1.12 2.67
H14 2.55 -2.86 1.36
H15 2.18 -1.23 -0.48
H16 2.43 1.01 -0.93
H17 0.10 2.59 -2.62
H18 -1.26 2.25 -0.52
H19 -1.92 -0.76 -0.68
H20 -3.12 0.60 -0.51
H21 -1.09 0.22 -2.82
H22 -2.29 1.58 -2.68
H23 -1.03 0.52 1.73
H24 -0.67 -1.12 3.56

Bonds of each atom but hydrogen, with their lengths:
F1: C2 1.34
C2: F1 1.34, C3 1.38, C13 1.39
C3: C2 1.38, C4 1.39, H14 1.08
C4: C3 1.39, C5 1.40, H15 1.08
C5: C4 1.40, C6 1.47, C12 1.40
C6: C5 1.47, C7 1.35, C9 1.49
C7: C6 1.35, S8 1.75, H16 1.08
S8: C7 1.75, H17 1.34
C9: C6 1.49, C10 1.51, C11 1.52, H18 1.07
C10: C9 1.51, C11 1.50, H19 1.08, H20 1.08
C11: C9 1.52, C10 1.50, H21 1.08, H22 1.08
C12: C5 1.40, C13 1.39, H23 1.08
C13: C2 1.39, C12 1.39, H24 1.08

Double bond: C6=C7
Aromatic bonds: C2:C3, C2:C13, C3:C4, C4:C5, C5:C12, C12:C13

SMILES: Fc1ccc(/C(=C/S)C2CC2)cc1